Enthalpies of isomers of C7H10F3NO, calculated (isolated molecules, 298.15 K, machine-learned potential, ±0.5 kcal/mol):

isomer	enthalpy above the lowest of these (kcal/mol)
C#CC[C@H](CN)COC(F)(F)F	22.6
C#CCC[C@H](CN)OC(F)(F)F	21.3
CC#C[C@H](CN)COC(F)(F)F	19.0
C=C(C)C/C(=N\C)OC(F)(F)F	1.7
C=CCCOC(=N)CC(F)(F)F	0.0